Reaction enthalpies from bond strengths, calculated (gas phase, 298.15 K, bond dissociation enthalpies in kJ/mol, machine-learned potential, ±3 kJ/mol)

CC(=O)OCNS(=O)(=O)c1cccc(S)c1 + CCl -> C + CC(=O)OCNS(=O)(=O)c1cc(S)ccc1Cl: ΔH 5.5 kJ/mol
  broken: H-C in CC(=O)OCNS(=O)(=O)c1cccc(S)c1 481.9, C-Cl in CCl 349.7
  formed: H-C in C 438.0, C-Cl in CC(=O)OCNS(=O)(=O)c1cc(S)ccc1Cl 388.1

CC(=O)Oc1cccc(S(=O)(=O)NCC(C)C)c1 + Cl -> CC(C)CNS(=O)(=O)c1cccc(Cl)c1 + CC(=O)O: ΔH -6.3 kJ/mol
  broken: C-O in CC(=O)Oc1cccc(S(=O)(=O)NCC(C)C)c1 422.9, Cl-H in Cl 431.1
  formed: C-Cl in CC(C)CNS(=O)(=O)c1cccc(Cl)c1 403.0, O-H in CC(=O)O 457.3